**Computed geometry and vibrations (isolated molecules, Å, at the energy minimum)**

F[C@@H](Cc1cccs1)c1ccncc1, C11H10FNS:

Vibrational wavenumbers, cm⁻¹: 29, 36, 52, 96, 120, 209, 240, 297, 317, 370, 383, 428, 506, 568, 579, 601, 630, 676, 709, 715, 758, 764, 791, 829, 846, 870, 891, 918, 973, 984, 1004, 1008, 1052, 1064, 1072, 1092, 1098, 1111, 1155, 1212, 1234, 1244, 1266, 1283, 1312, 1355, 1365, 1397, 1401, 1445, 1483, 1487, 1532, 1583, 1613, 1651, 3053, 3065, 3109, 3172, 3176, 3188, 3208, 3210, 3225, 3256
Zero-point energy: 116.3 kcal/mol
Entropy at 298.15 K (vibrations below 60 cm^-1 counted as 60): 458.4 J/(mol K)
Rotational constants (GHz): 0.987, 0.460, 0.358

24
F[C@@H](Cc1cccs1)c1ccncc1
F -1.065 1.437 -2.580
C -0.441 1.203 -1.361
C -1.529 1.213 -0.287
C -0.973 1.061 1.092
C -0.948 -0.062 1.870
C -0.253 0.124 3.096
C 0.245 1.387 3.226
S -0.136 2.353 1.863
C 0.306 -0.097 -1.419
C 1.417 -0.315 -0.612
C 2.043 -1.554 -0.655
N 1.645 -2.561 -1.437
C 0.583 -2.335 -2.213
C -0.118 -1.135 -2.240
H 0.256 2.027 -1.193
H -2.084 2.146 -0.390
H -2.216 0.391 -0.489
H -1.404 -0.992 1.565
H -0.131 -0.643 3.846
H 0.798 1.806 4.049
H 1.789 0.461 0.045
H 2.907 -1.748 -0.033
H 0.276 -3.157 -2.847
H -0.966 -1.010 -2.897

F[C@@H](Cl)C[C@@H]1CO1, C4H6ClFO:

Vibrational wavenumbers, cm⁻¹: 73, 87, 152, 278, 346, 400, 463, 507, 784, 816, 866, 916, 957, 1022, 1100, 1133, 1148, 1166, 1181, 1250, 1283, 1294, 1352, 1398, 1458, 1467, 1536, 3066, 3116, 3121, 3136, 3155, 3213
Zero-point energy: 61.8 kcal/mol
Entropy at 298.15 K (vibrations below 60 cm^-1 counted as 60): 358.8 J/(mol K)
Rotational constants (GHz): 5.229, 1.063, 0.973

13
F[C@@H](Cl)C[C@@H]1CO1
F 0.586 0.448 -2.311
C 0.744 -0.591 -1.434
Cl 2.273 -1.409 -1.808
C 0.748 -0.063 -0.021
C -0.568 0.585 0.299
C -1.186 0.426 1.611
O -1.657 -0.324 0.487
H -0.053 -1.306 -1.614
H 0.922 -0.895 0.659
H 1.566 0.650 0.081
H -0.827 1.459 -0.287
H -1.872 1.180 1.974
H -0.676 -0.159 2.365

F[C@@H](Cl)C[C@H]1CO1, C4H6ClFO:

Vibrational wavenumbers, cm⁻¹: 66, 98, 156, 296, 349, 407, 476, 512, 706, 800, 884, 945, 962, 1073, 1095, 1116, 1140, 1166, 1180, 1243, 1290, 1309, 1338, 1399, 1462, 1472, 1537, 3058, 3112, 3117, 3133, 3154, 3214
Zero-point energy: 61.8 kcal/mol
Entropy at 298.15 K (vibrations below 60 cm^-1 counted as 60): 357.9 J/(mol K)
Rotational constants (GHz): 4.030, 1.236, 1.051

13
F[C@@H](Cl)C[C@H]1CO1
F 1.951 -1.019 1.823
C 1.424 -0.815 0.580
Cl 1.467 -2.358 -0.302
C 0.014 -0.296 0.712
C -0.571 0.073 -0.619
C -1.385 1.274 -0.775
O -0.023 1.255 -1.211
H 2.072 -0.130 0.040
H -0.595 -1.053 1.207
H 0.057 0.590 1.346
H -0.716 -0.740 -1.321
H -2.116 1.323 -1.571
H -1.578 1.896 0.090

F[C@@H](Cl)Cc1ccccc1, C8H8ClF:

Vibrational wavenumbers, cm⁻¹: 36, 64, 86, 236, 252, 330, 393, 410, 454, 516, 580, 629, 710, 749, 797, 860, 860, 888, 936, 989, 1008, 1019, 1028, 1051, 1106, 1126, 1174, 1201, 1215, 1232, 1281, 1334, 1355, 1365, 1395, 1478, 1490, 1534, 1634, 1655, 3066, 3113, 3129, 3169, 3182, 3190, 3199, 3210
Zero-point energy: 88.2 kcal/mol
Entropy at 298.15 K (vibrations below 60 cm^-1 counted as 60): 398.3 J/(mol K)
Rotational constants (GHz): 3.195, 0.548, 0.500

18
F[C@@H](Cl)Cc1ccccc1
F -1.544 2.331 0.137
C -1.772 1.480 -0.906
Cl -2.576 2.396 -2.201
C -0.466 0.896 -1.396
C 0.181 0.036 -0.344
C -0.052 -1.339 -0.320
C 0.517 -2.138 0.666
C 1.327 -1.567 1.641
C 1.564 -0.197 1.625
C 0.993 0.599 0.639
H -2.476 0.723 -0.572
H -0.678 0.312 -2.290
H 0.181 1.726 -1.682
H -0.675 -1.788 -1.083
H 0.333 -3.203 0.669
H 1.773 -2.186 2.406
H 2.194 0.253 2.379
H 1.174 1.666 0.632

FC(F)C[C@@H](F)[C@H]1CO1, C5H7F3O:

Vibrational wavenumbers, cm⁻¹: 57, 71, 105, 136, 223, 256, 346, 396, 502, 535, 579, 664, 796, 861, 913, 943, 989, 1026, 1094, 1115, 1136, 1154, 1161, 1174, 1184, 1257, 1291, 1297, 1383, 1394, 1412, 1446, 1461, 1474, 1535, 3068, 3074, 3120, 3126, 3132, 3136, 3231
Zero-point energy: 76.1 kcal/mol
Entropy at 298.15 K (vibrations below 60 cm^-1 counted as 60): 393.8 J/(mol K)
Rotational constants (GHz): 3.826, 0.795, 0.747

16
FC(F)C[C@@H](F)[C@H]1CO1
F 2.922 0.436 -0.182
C 2.220 -0.185 0.807
F 2.806 0.154 1.984
C 0.795 0.295 0.797
C 0.091 -0.031 -0.501
F 0.091 -1.413 -0.659
C -1.319 0.484 -0.503
C -2.446 -0.338 -0.929
O -2.194 -0.089 0.461
H 2.329 -1.258 0.668
H 0.804 1.375 0.951
H 0.254 -0.169 1.621
H 0.630 0.387 -1.353
H -1.393 1.563 -0.593
H -2.259 -1.355 -1.243
H -3.330 0.144 -1.324

FC(F)C[C@@H](F)c1ccccc1, C9H9F3:

Vibrational wavenumbers, cm⁻¹: 22, 51, 77, 97, 176, 224, 258, 347, 391, 407, 466, 520, 548, 578, 626, 635, 711, 766, 829, 862, 893, 934, 967, 992, 1009, 1018, 1050, 1085, 1111, 1117, 1129, 1156, 1175, 1199, 1233, 1263, 1292, 1326, 1355, 1382, 1393, 1411, 1446, 1470, 1488, 1536, 1636, 1658, 3068, 3078, 3118, 3134, 3168, 3186, 3196, 3207, 3214
Zero-point energy: 102.5 kcal/mol
Entropy at 298.15 K (vibrations below 60 cm^-1 counted as 60): 432.6 J/(mol K)
Rotational constants (GHz): 2.137, 0.438, 0.410

21
FC(F)C[C@@H](F)c1ccccc1
F 3.618 -1.470 -1.603
C 2.340 -1.193 -1.974
F 2.404 -0.215 -2.922
C 1.565 -0.698 -0.784
C 0.124 -0.376 -1.131
F -0.473 -1.553 -1.579
C -0.630 0.170 0.048
C -0.460 1.508 0.401
C -1.102 2.025 1.519
C -1.924 1.208 2.288
C -2.101 -0.124 1.933
C -1.453 -0.645 0.817
H 1.921 -2.081 -2.441
H 1.584 -1.460 -0.005
H 2.060 0.196 -0.404
H 0.084 0.329 -1.963
H 0.173 2.147 -0.202
H -0.965 3.063 1.786
H -2.427 1.610 3.156
H -2.743 -0.761 2.525
H -1.594 -1.678 0.535